**Reaction enthalpies from bond strengths, calculated (isolated molecules, 298.15 K, bond dissociation enthalpies in kcal/mol, machine-learned potential, ±0.5 kcal/mol)**

OCc1cocc1S + N (ammonia) → NCO + Sc1ccoc1
Broken: C-C in OCc1cocc1S 108.6, N-H in N (ammonia) 107.2
Formed: C-N in NCO 88.1, C-H in Sc1ccoc1 119.6
ΔH = 215.8 - 207.7 = 8.1 kcal/mol

Oc1cocc1Cl + [H][H] (hydrogen) → Clc1ccoc1 + O (water)
Broken: C-O in Oc1cocc1Cl 115.4, H-H in [H][H] (hydrogen) 104.1
Formed: C-H in Clc1ccoc1 121.4, O-H in O (water) 118.6
ΔH = 219.5 - 240.0 = -20.5 kcal/mol

Oc1cocc1O + S (hydrogen sulfide) → Oc1cocc1S + O (water)
Broken: C-O in Oc1cocc1O 113.8, S-H in S (hydrogen sulfide) 90.9
Formed: C-S in Oc1cocc1S 96.8, O-H in O (water) 118.6
ΔH = 204.7 - 215.4 = -10.7 kcal/mol

Sc1cocc1S + ClCl (chlorine) → Sc1coc(Cl)c1S + Cl (hydrogen chloride)
Broken: C-H in Sc1cocc1S 120.5, Cl-Cl in ClCl (chlorine) 57.8
Formed: C-Cl in Sc1coc(Cl)c1S 101.5, H-Cl in Cl (hydrogen chloride) 103.0
ΔH = 178.3 - 204.5 = -26.2 kcal/mol